# Computed bond strengths (gas phase, 298.15 K, some bonds left out, ±0.5 kcal/mol)

## C=CC=C(C=O)C(=O)O

| bond | radicals formed | bond dissociation enthalpy (kcal/mol) |
| --- | --- | --- |
| C-H | C=CC=C([C]=O)C(=O)O + hydrogen atom, [H] | 83.6 |
| C-H | C=[C]C=C(C=O)C(=O)O + hydrogen atom, [H] | 96.5 |
| C-C | C=CC=[C]C(=O)O + formyl radical, [CH]=O | 98.2 |
| C-H | C=C[C]=C(C=O)C(=O)O + hydrogen atom, [H] | 104.1 |
| C-C | C=CC=[C]C=O + O=[C]O | 105.7 |
| C-O | C=CC=C([C]=O)C=O + hydroxyl radical, [OH] | 109.7 |
| O-H | C=CC=C(C=O)C([O])=O + hydrogen atom, [H] | 112.2 |
| C-H | [CH]=CC=C(C=O)C(=O)O + hydrogen atom, [H] | 112.9 |
| C-C | vinyl radical, [CH]=C + [CH]=C(C=O)C(=O)O | 119.5 |

## C#Cc1c(C)nnc([N+](=O)[O-])c1F

| bond | radicals formed | bond dissociation enthalpy (kcal/mol) |
| --- | --- | --- |
| C-H | C#Cc1c([CH2])nnc([N+](=O)[O-])c1F + hydrogen atom, [H] | 91.8 |
| C-C | C#Cc1[c]nnc([N+](=O)[O-])c1F + methyl radical, [CH3] | 106.1 |
| C-F | C#Cc1[c]c([N+](=O)[O-])nnc1C + fluorine atom, [F] | 121.3 |
| C-H | [C]#Cc1c(C)nnc([N+](=O)[O-])c1F + hydrogen atom, [H] | 134.6 |
| C-C | [C]#C + Cc1[c]c(F)c([N+](=O)[O-])nn1 | 139.7 |

## C=CC(OCC=CBr)C1CC1

| bond | radicals formed | bond dissociation enthalpy (kcal/mol) |
| --- | --- | --- |
| C-O | C=CC([O])C1CC1 + [CH2]C=CBr | 70.5 |
| C-O | C=C[CH]C1CC1 + [O]CC=CBr | 71.3 |
| C-H | C=CC(O[CH]C=CBr)C1CC1 + hydrogen atom, [H] | 80.1 |
| C-Br | [CH]=CCOC(C=C)C1CC1 + bromine atom, [Br] | 80.8 |
| C-H | C=C[C](OCC=CBr)C1CC1 + hydrogen atom, [H] | 80.9 |
| C-C | C=C[CH]OCC=CBr + [CH]1CC1 | 81.8 |
| C-C | vinyl radical, [CH]=C + BrC=CCO[CH]C1CC1 | 95.9 |
| C-C | [CH2]OC(C=C)C1CC1 + [CH]=CBr | 96.9 |
| C-H | C=CC(OC[C]=CBr)C1CC1 + hydrogen atom, [H] | 107.4 |
| C-H | C=CC(OCC=CBr)[C]1CC1 + hydrogen atom, [H] | 107.8 |
| C-H | C=CC(OCC=[C]Br)C1CC1 + hydrogen atom, [H] | 108.2 |
| C-H | C=CC(OCC=CBr)C1[CH]C1 + hydrogen atom, [H] | 109.1 |
| C-H | C=[C]C(OCC=CBr)C1CC1 + hydrogen atom, [H] | 109.4 |
| C-H | [CH]=CC(OCC=CBr)C1CC1 + hydrogen atom, [H] | 111.3 |

## COCO

| bond | radicals formed | bond dissociation enthalpy (kcal/mol) |
| --- | --- | --- |
| C-O | methyl radical, [CH3] + [O]CO | 82.8 |
| C-O | methoxy radical, C[O] + [CH2]O | 89.3 |
| C-H | CO[CH]O + hydrogen atom, [H] | 96.2 |
| C-H | [CH2]OCO + hydrogen atom, [H] | 97.1 |
| C-O | [CH2]OC + hydroxyl radical, [OH] | 97.7 |
| O-H | COC[O] + hydrogen atom, [H] | 105.0 |

## CS(=O)(=O)N1CCC(Cc2ccccc2)CC1

| bond | radicals formed | bond dissociation enthalpy (kcal/mol) |
| --- | --- | --- |
| N-S | C[S](=O)=O + c1ccc(CC2CC[N]CC2)cc1 | 73.0 |
| C-S | methyl radical, [CH3] + O=[S](=O)N1CCC(Cc2ccccc2)CC1 | 73.5 |
| C-C | CS(=O)(=O)N1CC[CH]CC1 + benzyl radical, [CH2]c1ccccc1 | 78.0 |
| C-H | CS(=O)(=O)N1CCC([CH]c2ccccc2)CC1 + hydrogen atom, [H] | 93.1 |
| C-H | CS(=O)(=O)N1[CH]CC(Cc2ccccc2)CC1 + hydrogen atom, [H] | 94.5 |
| C-H | CS(=O)(=O)N1CC[C](Cc2ccccc2)CC1 + hydrogen atom, [H] | 98.1 |
| C-H | CS(=O)(=O)N1C[CH]C(Cc2ccccc2)CC1 + hydrogen atom, [H] | 101.1 |
| C-H | [CH2]S(=O)(=O)N1CCC(Cc2ccccc2)CC1 + hydrogen atom, [H] | 103.4 |
| C-C | [CH2]C1CCN(S(C)(=O)=O)CC1 + phenyl radical, [c]1ccccc1 | 103.9 |
| C-H | CS(=O)(=O)N1CCC(Cc2[c]cccc2)CC1 + hydrogen atom, [H] | 112.3 |
| C-H | CS(=O)(=O)N1CCC(Cc2c[c]ccc2)CC1 + hydrogen atom, [H] | 112.5 |
| C-H | CS(=O)(=O)N1CCC(Cc2cc[c]cc2)CC1 + hydrogen atom, [H] | 113.0 |

## O=C(CO)N=CC1CO1

| bond | radicals formed | bond dissociation enthalpy (kcal/mol) |
| --- | --- | --- |
| C-C | O=[C]N=CC1CO1 + [CH2]O | 70.3 |
| C-N | O=[C]CO + [N]=CC1CO1 | 79.8 |
| C-H | O=C([CH]O)N=CC1CO1 + hydrogen atom, [H] | 80.8 |
| C-O | [CH2]C(=O)N=CC1CO1 + hydroxyl radical, [OH] | 89.9 |
| C-H | O=C(CO)N=C[C]1CO1 + hydrogen atom, [H] | 92.6 |
| C-C | [CH]=NC(=O)CO + [CH]1CO1 | 98.2 |
| C-H | O=C(CO)N=[C]C1CO1 + hydrogen atom, [H] | 100.3 |
| C-H | O=C(CO)N=CC1[CH]O1 + hydrogen atom, [H] | 104.3 |
| O-H | [O]CC(=O)N=CC1CO1 + hydrogen atom, [H] | 108.8 |

## FC(F)(F)CC=Cc1ccccc1

| bond | radicals formed | bond dissociation enthalpy (kcal/mol) |
| --- | --- | --- |
| C-C | F[C](F)F + [CH2]C=Cc1ccccc1 | 81.9 |
| C-H | FC(F)(F)[CH]C=Cc1ccccc1 + hydrogen atom, [H] | 83.2 |
| C-C | [CH2]C(F)(F)F + [CH]=Cc1ccccc1 | 103.9 |
| C-H | FC(F)(F)CC=[C]c1ccccc1 + hydrogen atom, [H] | 104.3 |
| C-H | FC(F)(F)C[C]=Cc1ccccc1 + hydrogen atom, [H] | 109.8 |
| C-H | FC(F)(F)CC=Cc1[c]cccc1 + hydrogen atom, [H] | 112.1 |
| C-H | FC(F)(F)CC=Cc1c[c]ccc1 + hydrogen atom, [H] | 112.7 |
| C-H | FC(F)(F)CC=Cc1cc[c]cc1 + hydrogen atom, [H] | 113.1 |
| C-C | [CH]=CCC(F)(F)F + phenyl radical, [c]1ccccc1 | 117.0 |
| C-F | fluorine atom, [F] + F[C](F)CC=Cc1ccccc1 | 127.9 |